A relaxed molecule, computed positions (Å). Atoms in the order of the SMILES, hydrogens last

N#C[C@H](CBr)c1ccc([N+](=O)[O-])cc1

21
N#C[C@H](CBr)c1ccc([N+](=O)[O-])cc1
N 1.16 1.13 3.58
C 0.75 1.37 2.53
C 0.18 1.66 1.21
C -1.26 2.15 1.44
Br -2.05 2.79 -0.21
C 0.25 0.46 0.30
C 0.62 0.62 -1.04
C 0.64 -0.47 -1.90
C 0.28 -1.71 -1.40
N 0.31 -2.87 -2.31
O -0.04 -3.95 -1.85
O 0.66 -2.67 -3.46
C -0.08 -1.90 -0.08
C -0.10 -0.81 0.77
H 0.75 2.48 0.77
H -1.29 2.98 2.13
H -1.89 1.34 1.79
H 0.89 1.60 -1.40
H 0.93 -0.36 -2.93
H -0.35 -2.89 0.26
H -0.36 -0.94 1.81

Double bond: N10=O11
Triple bond: N1#C2
Aromatic bonds: C6:C7, C6:C14, C7:C8, C8:C9, C9:C13, C13:C14

Angles: N1–C2–C3 178°, C2–C3–C4 107°, C2–C3–C6 112°, C4–C3–C6 113°, C3–C4–Br5 111°, C3–C6–C7 120°, C3–C6–C14 121°, C7–C6–C14 119°, C6–C7–C8 120°, C7–C8–C9 118°, C8–C9–N10 118°, C8–C9–C13 122°, N10–C9–C13 119°, C9–N10–O11 117°, C9–N10–O12 117°, O11–N10–O12 126°, C9–C13–C14 119°, C6–C14–C13 120°

C3 [C@H]: H15, C4, C6 anticlockwise seen from C2